# Calculated electron affinities of radicals (gas phase, 298.15 K, ±0.02 eV)

| radical | anion | electron affinity (eV) |
| --- | --- | --- |
| CSN1CC[C](C(N)=O)C1 | CSN1CC[C-](C(N)=O)C1 | 1.554 |
| CSN1CCC(C([NH])=O)C1 | CSN1CCC(C([NH-])=O)C1 | 3.238 |